Calculated reaction thermochemistry (gas phase, 298.15 K, ±1.7 to 4 kJ/mol)

reaction: type, heat of reaction (kJ/mol), ΔG (kJ/mol), log10 K
O=C1CC(Cl)CN1CO + ClCl → O=C1CC(Cl)(Cl)CN1CO + Cl: chlorination of a saturated carbon, -110.7, -107.6, 18.9
O=C1CC(Cl)CN1CO → O=C1CC=CN1CO + Cl: loss of hydrogen chloride, 52.2, 6.9, -1.2
O=C1CC(Cl)CN1CO → O=C1C=CCN1CO + Cl: loss of hydrogen chloride, 47.4, 2.6, -0.4
O=C1CC(Cl)CN1CO → O=CN1CC(Cl)CC1=O + [H][H]: loss of hydrogen from the alcohol, 39.1, 4.2, -0.7
COc1cccc(CCS(C)(=O)=O)c1 + ClCl → CS(=O)(=O)CCc1cccc(OCCl)c1 + Cl: chlorination of a saturated carbon, -122.9, -119.4, 20.9
COc1cccc(CCS(C)(=O)=O)c1 + C → CCS(C)(=O)=O + COc1cccc(C)c1: exchange of groups with methane, 17.9, 1.3, -0.2
COc1cccc(CCS(C)(=O)=O)c1 + ClCl → COc1cc(CCS(C)(=O)=O)ccc1Cl + Cl: chlorination of the aromatic ring, -114.9, -112.2, 19.7
COc1cccc(CCS(C)(=O)=O)c1 + O[N+](=O)[O-] → COc1cc(CCS(C)(=O)=O)cc([N+](=O)[O-])c1 + O: nitration of the aromatic ring with nitric acid, -121.6, -115.3, 20.2
CCN=CCC(C)=O + NO → CCN=CCC(C)=NO + O: oxime formation, -47.4, -39.3, 6.9
CCN=CCC(C)=O + ClCl → CC(=O)CC=NCCCl + Cl: chlorination of a saturated carbon, -121.6, -118.2, 20.7
CCN=CCC(C)=O + C#N → CCN=CCC(C)(O)C#N: addition of hydrogen cyanide to the carbonyl group, -62.9, -11.3, 2.0
CCN=CCC(C)=O + O → CCN=CCC(C)(O)O: hydration of the carbonyl group, -36.1, 16.1, -2.8
C#Cc1c[nH]c(Cc2ccccc2)n1 + ClCl → C#Cc1c[nH]c(Cc2cccc(Cl)c2)n1 + Cl: chlorination of the aromatic ring, -121.8, -118.5, 20.8
C#Cc1c[nH]c(Cc2ccccc2)n1 + C → C#Cc1c[nH]c(C)n1 + Cc1ccccc1: exchange of groups with methane, 13.7, -1.7, 0.3
C#Cc1c[nH]c(Cc2ccccc2)n1 + ClCl → C#Cc1c[nH]c(Cc2ccc(Cl)cc2)n1 + Cl: chlorination of the aromatic ring, -121.2, -118.2, 20.7
C#Cc1c[nH]c(Cc2ccccc2)n1 + O[N+](=O)[O-] → C#Cc1c[nH]c(Cc2ccccc2[N+](=O)[O-])n1 + O: nitration of the aromatic ring with nitric acid, -128.0, -119.0, 20.8
NC(CCO)CCO + ClCl → NC(CCO)CC(O)Cl + Cl: chlorination of a saturated carbon, -143.3, -139.6, 24.5
NC(CCO)CCO → C=CC(N)CCO + O: loss of water, 36.1, -12.4, 2.2
NC(CCO)CCO + C → CC(N)CCO + CCO: exchange of groups with methane, 9.6, -0.8, 0.1
NC(CCO)CCO → NC(CC=O)CCO + [H][H]: loss of hydrogen from the alcohol, 75.2, 39.0, -6.8
c1occ2c1CC2 + ClCl → Clc1occ2c1CC2 + Cl: chlorination of the aromatic ring, -111.8, -112.0, 19.6
c1occ2c1CC2 + O[N+](=O)[O-] → O=[N+]([O-])c1occ2c1CC2 + O: nitration of the aromatic ring with nitric acid, -110.5, -107.2, 18.8
c1occ2c1CC2 + ClCl → ClC1Cc2cocc21 + Cl: chlorination of a saturated carbon, -121.7, -121.9, 21.4
OC(CS)C(O)Cc1ccccc1 + C → CC(O)C(O)Cc1ccccc1 + CS: exchange of groups with methane, 17.2, 4.8, -0.8
OC(CS)C(O)Cc1ccccc1 + O[N+](=O)[O-] → O=[N+]([O-])c1ccc(CC(O)C(O)CS)cc1 + O: nitration of the aromatic ring with nitric acid, -123.4, -119.2, 20.9
OC(CS)C(O)Cc1ccccc1 + ClCl → OC(Cc1ccccc1)C(O)(Cl)CS + Cl: chlorination of a saturated carbon, -144.0, -140.9, 24.7
OC(CS)C(O)Cc1ccccc1 → OC(=CCS)Cc1ccccc1 + O: loss of water, 37.1, -15.1, 2.6
CC(=O)C(=O)C1CC1 + CO → COC(O)(C(C)=O)C1CC1: addition of methanol to the carbonyl group, -43.0, 13.5, -2.4
CC(=O)C(=O)C1CC1 + NO → CC(=NO)C(=O)C1CC1 + O: oxime formation, -61.3, -53.8, 9.4
CC(=O)C(=O)C1CC1 + [H][H] → CC(O)C(=O)C1CC1: hydrogenation of the C=O bond, -79.8, -40.3, 7.1
CC(=O)C(=O)C1CC1 + NO → CC(=O)C(=NO)C1CC1 + O: oxime formation, -42.3, -33.3, 5.8
OCC=CS + BrBr → OCC(Br)C(S)Br: addition of bromine to the C=C bond, -110.6, -62.4, 10.9
OCC=CS + Br → OCCC(S)Br: addition of hydrogen bromide to the C=C bond, -65.5, -20.5, 3.6
OCC=CS + C → CC=CS + CO: exchange of groups with methane, 21.5, 13.3, -2.3
OCC=CS + [H][H] → OCCCS: hydrogenation of the C=C bond, -119.3, -82.6, 14.5
c1cnc2n[nH]cc2n1 + ClCl → Clc1cnc2c[nH]nc2n1 + Cl: chlorination of the aromatic ring, -127.9, -126.0, 22.1
c1cnc2n[nH]cc2n1 + O[N+](=O)[O-] → O=[N+]([O-])c1cnc2c[nH]nc2n1 + O: nitration of the aromatic ring with nitric acid, -110.0, -104.7, 18.3
c1cnc2n[nH]cc2n1 + O[N+](=O)[O-] → O=[N+]([O-])c1cnc2n[nH]cc2n1 + O: nitration of the aromatic ring with nitric acid, -111.5, -106.3, 18.6
c1cnc2n[nH]cc2n1 + ClCl → Clc1[nH]nc2nccnc12 + Cl: chlorination of the aromatic ring, -105.5, -104.0, 18.2
C=CCSC=CC1CCC1 + [H][H] → C=CCSC=CCCCC: opening of the four-membered ring with hydrogen, -140.0, -109.3, 19.1
C=CCSC=CC1CCC1 + O → C=CCSC(O)CC1CCC1: addition of water to the C=C bond, -44.5, 3.5, -0.6
C=CCSC=CC1CCC1 + ClCl → C=CCSC=CC1(Cl)CCC1 + Cl: chlorination of a saturated carbon, -133.7, -130.3, 22.8
C=CCSC=CC1CCC1 + Cl → CC(Cl)CSC=CC1CCC1: addition of hydrogen chloride to the C=C bond, -70.3, -24.3, 4.3
CSN1CCC(C(C)=O)CC1=O + C → CC + CSN1CCC(C=O)CC1=O: exchange of groups with methane, 41.6, 38.7, -6.8
CSN1CCC(C(C)=O)CC1=O + [H][H] → CSN1CCC(C(C)O)CC1=O: hydrogenation of the C=O bond, -62.2, -23.4, 4.1
CSN1CCC(C(C)=O)CC1=O + ClCl → CSN1CCC(Cl)(C(C)=O)CC1=O + Cl: chlorination of a saturated carbon, -128.4, -123.8, 21.7
CSN1CCC(C(C)=O)CC1=O + C#N → CSN1CCC(C(C)(O)C#N)CC1=O: addition of hydrogen cyanide to the carbonyl group, -45.7, 4.5, -0.8